# Reaction enthalpies from bond strengths, calculated (isolated molecules, 298.15 K, bond dissociation enthalpies in kJ/mol, ±2 kJ/mol)

CCC(Br)CC#N + ClCl → N#CCC(Cl)Br + CCCl; broken C-C in CCC(Br)CC#N 379.5, Cl-Cl in ClCl 242.0; formed C-Cl in N#CCC(Cl)Br 331.1, C-Cl in CCCl 354.2; ΔH 621.5 - 685.3 = -63.8 kJ/mol

CCC(Br)CC1CC1 + N → CCC(Br)CN + C1CC1; broken C-C in CCC(Br)CC1CC1 405.2, N-H in N 448.6; formed C-N in CCC(Br)CN 354.0, C-H in C1CC1 454.7; ΔH 853.8 - 808.7 = 45.1 kJ/mol

CCC(Br)CC1CO1 + [H][H] → BrCCC1CO1 + CC; broken C-C in CCC(Br)CC1CO1 375.0, H-H in [H][H] 435.4; formed C-H in BrCCC1CO1 415.5, C-H in CC 422.8; ΔH 810.4 - 838.3 = -27.9 kJ/mol